Isomers of C10H13NO4 (calculated, gas phase, 298.15 K, from a machine-learned potential, ±0.03 eV):

isomer: enthalpy above the lowest of these (eV)
- Cc1ccc(COCOC[N+](=O)[O-])cc1: 3.946
- O=[N+]([O-])c1ccc(COCCCO)cc1: 3.875
- COC[C@@H](O)Cc1ccc([N+](=O)[O-])cc1: 3.773
- CCO[C@@H](C)Oc1cccc([N+](=O)[O-])c1: 3.683
- O=[N+]([O-])c1ccc([C@@H](CO)CCO)cc1: 3.518
- O=[N+]([O-])C[C@@H](O)[C@H](O)Cc1ccccc1: 3.191
- O=C(Oc1ccoc1)[C@@H]1CCOCCN1: 2.180
- CC(=O)OCOCOCc1ccncc1: 1.207
- O=C(OCCCO)OCc1ccncc1: 0.684
- CC(=O)NC[C@@H](OC(C)=O)c1ccco1: 0.425
- Nc1ccc(COC(=O)OCCO)cc1: 0.419
- CO[C@@](O)(CC(=O)O)c1ccc(N)cc1: 0.000